**Computed bond lengths and angles of SCO/C=C\Br (gas phase, atoms numbered as in the SMILES, hydrogens last)**

{"bond": "S1-C2", "length_angstrom": 1.808}
{"bond": "C2-O3", "length_angstrom": 1.411}
{"bond": "O3-C4", "length_angstrom": 1.354}
{"bond": "C4=C5", "length_angstrom": 1.329}
{"bond": "C5-Br6", "length_angstrom": 1.873}

{"angle": "S1-C2-O3", "value_degrees": 114.7}
{"angle": "C2-O3-C4", "value_degrees": 115.2}
{"angle": "O3-C4-C5", "value_degrees": 122.6}
{"angle": "C4-C5-Br6", "value_degrees": 122.6}